Bond dissociation enthalpies, calculated (gas phase, 298.15 K, machine-learned potential, ±1.8 kJ/mol)

CC(=C=O)CCl

bond: radicals formed, bond dissociation enthalpy (kJ/mol)
C-C: [CH3] (methyl radical) + O=C=[C]CCl, 386
C-C: C[C]=C=O + [CH2]Cl, 368
C-Cl: [CH2]C(C)=C=O + [Cl] (chlorine atom), 306
C-H: [CH2]C(=C=O)CCl + [H] (hydrogen atom), 384
C-H: CC(=C=O)[CH]Cl + [H] (hydrogen atom), 373

CC(=C=O)CF

C-C: [CH3] (methyl radical) + O=C=[C]CF, 383
C-C: C[C]=C=O + [CH2]F, 384
C-F: [CH2]C(C)=C=O + [F] (fluorine atom), 425
C-H: [CH2]C(=C=O)CF + [H] (hydrogen atom), 384
C-H: CC(=C=O)[CH]F + [H] (hydrogen atom), 390

CC(=C=O)CO

C-C: [CH3] (methyl radical) + O=C=[C]CO, 380
C-C: C[C]=C=O + [CH2]O, 364
C-O: [CH2]C(C)=C=O + [OH] (hydroxyl radical), 349
C-H: [CH2]C(=C=O)CO + [H] (hydrogen atom), 382
C-H: CC(=C=O)[CH]O + [H] (hydrogen atom), 342
O-H: CC(=C=O)C[O] + [H] (hydrogen atom), 447

CC(=C=O)C[SiH3]

C-C: [CH3] (methyl radical) + O=C=[C]C[SiH3], 360
C-C: C[C]=C=O + [CH2][SiH3], 358
C-Si: [CH2]C(C)=C=O + [SiH3], 308
C-H: [CH2]C(=C=O)C[SiH3] + [H] (hydrogen atom), 374
C-H: CC(=C=O)[CH][SiH3] + [H] (hydrogen atom), 355
Si-H: CC(=C=O)C[SiH2] + [H] (hydrogen atom), 385